Deprotonation enthalpies of CN(C)c1cncc(S)c1 (computed, gas phase, 298.15 K, ±2 kJ/mol):

{"ion_formed": "CN(C)c1cncc([S-])c1", "atom": "S", "deprotonation_enthalpy_kj_per_mol": 1406}